Enthalpies of isomers (computed, isolated molecules, 298.15 K)

C9H9NO (±0.9 kJ/mol):

isomer	ΔH relative to the lowest isomer listed (kJ/mol)
CC(=O)/C=C/c1ccncc1	0.0
CC(=O)/C=C\c1ccncc1	20.3

C12H14OS (±1 kJ/mol):

isomer	ΔH relative to the lowest isomer listed (kJ/mol)
CS/C=C/C(=O)Cc1ccc(C)cc1	0.0
CS/C=C\C(=O)Cc1ccc(C)cc1	13.0

C9H9NO2 (±2 kJ/mol):

isomer	ΔH relative to the lowest isomer listed (kJ/mol)
Nc1ccc(/C=C/C(=O)O)cc1	0.0
C=CC(=O)OCc1ccncc1	96.2
CC#CCOC(=O)/C=C/CC#N	260.0
C#CC/C=C/C(=O)OCCC#N	261.9

C17H21NO (±1.2 kJ/mol):

isomer	ΔH relative to the lowest isomer listed (kJ/mol)
CO[C@H]1CC[C@@H](N(C)c2ccc3ccccc3c2)C1	0.0
CO[C@H]1CC[C@H](N(C)c2ccc3ccccc3c2)C1	1.0

C13H22F4N2O (±1.3 kJ/mol):

isomer	ΔH relative to the lowest isomer listed (kJ/mol)
CO[C@]12CCNC[C@]1(C(F)(F)F)C[C@H](N(C)C)C[C@@H]2F	0.0
CO[C@]12CCNC[C@]1(C(F)(F)F)C[C@H](N(C)C)C[C@H]2F	8.5
CO[C@]12CCNC[C@]1(C(F)(F)F)C[C@@H](N(C)C)C[C@@H]2F	12.9
CO[C@]12CCNC[C@]1(C(F)(F)F)C[C@@H](N(C)C)C[C@H]2F	18.6

C13H17N3O3S3 (±1.3 kJ/mol):

isomer	ΔH relative to the lowest isomer listed (kJ/mol)
CC[C@]1(C)S[C@H](/C=C\c2nnsn2)[C@@](OC(C)=O)(C(C)=O)S1	0.0
CC[C@]1(C)S[C@H](/C=C/c2nnsn2)[C@](OC(C)=O)(C(C)=O)S1	5.6
CC[C@]1(C)S[C@H](/C=C/c2nnsn2)[C@@](OC(C)=O)(C(C)=O)S1	6.1
CC[C@]1(C)S[C@H](/C=C\c2nnsn2)[C@](OC(C)=O)(C(C)=O)S1	9.7

C7H7N9O4 (±1.3 kJ/mol):

isomer	ΔH relative to the lowest isomer listed (kJ/mol)
NC(=O)N(C(=O)N(/C=N\O)c1ncon1)c1nnc[nH]1	0.0
NC(=O)N(C(=O)N(/C=N/O)c1ncon1)c1nnc[nH]1	4.7

C5H8O2S (±1.5 kJ/mol):

isomer	ΔH relative to the lowest isomer listed (kJ/mol)
CS[C@H]1CCC(=O)O1	0.0
CC(=O)CC(=O)CS	39.6